## Effects of one substituent (calculated, isolated molecules, 298.15 K, machine-learned potential, ±0.5 kcal/mol)

### Bond dissociation enthalpy

substituent,molecule,product,bond dissociation enthalpy (kcal/mol)
dimethylamino,CC(=O)c1cnc(N(C)C)nc1,CC(=O)c1[c]nc(N(C)C)nc1 + [H],104.5
vinyl,C=Cc1ncc(C(C)=O)cn1,C=Cc1n[c]c(C(C)=O)cn1 + [H],105.1
acetyl,CC(=O)c1cnc(C(C)=O)nc1,CC(=O)c1[c]nc(C(C)=O)nc1 + [H],105.2
methoxy,COc1ncc(C(C)=O)cn1,COc1n[c]c(C(C)=O)cn1 + [H],105.4
methylthio,CSc1ncc(C(C)=O)cn1,CSc1n[c]c(C(C)=O)cn1 + [H],105.4
amino,CC(=O)c1cnc(N)nc1,CC(=O)c1[c]nc(N)nc1 + [H],105.4
methoxycarbonyl,COC(=O)c1ncc(C(C)=O)cn1,COC(=O)c1n[c]c(C(C)=O)cn1 + [H],105.6
carbamoyl,CC(=O)c1cnc(C(N)=O)nc1,CC(=O)c1[c]nc(C(N)=O)nc1 + [H],105.6
H,CC(=O)c1cncnc1,CC(=O)c1[c]ncnc1 + [H],105.6
ethynyl,C#Cc1ncc(C(C)=O)cn1,C#Cc1n[c]c(C(C)=O)cn1 + [H],105.7
hydroxymethyl,CC(=O)c1cnc(CO)nc1,CC(=O)c1[c]nc(CO)nc1 + [H],105.8
acetamido,CC(=O)Nc1ncc(C(C)=O)cn1,CC(=O)Nc1n[c]c(C(C)=O)cn1 + [H],105.9
carboxy,CC(=O)c1cnc(C(=O)O)nc1,CC(=O)c1[c]nc(C(=O)O)nc1 + [H],106.4
bromo,CC(=O)c1cnc(Br)nc1,CC(=O)c1[c]nc(Br)nc1 + [H],106.4
chloro,CC(=O)c1cnc(Cl)nc1,CC(=O)c1[c]nc(Cl)nc1 + [H],106.5
acetoxy,CC(=O)Oc1ncc(C(C)=O)cn1,CC(=O)Oc1n[c]c(C(C)=O)cn1 + [H],106.6
methylsulfonyl,CC(=O)c1cnc(S(C)(=O)=O)nc1,CC(=O)c1[c]nc(S(C)(=O)=O)nc1 + [H],106.8
nitro,CC(=O)c1cnc([N+](=O)[O-])nc1,CC(=O)c1[c]nc([N+](=O)[O-])nc1 + [H],107.3
methyl,CC(=O)c1cnc(C)nc1,CC(=O)c1[c]nc(C)nc1 + [H],108.0
ethyl,CCc1ncc(C(C)=O)cn1,CCc1n[c]c(C(C)=O)cn1 + [H],108.1

substituent,molecule,product,bond dissociation enthalpy (kcal/mol)
dimethylamino,CN(C)c1cc(O)ccn1,CN(C)c1[c]c(O)ccn1 + [H],112.2
tert-butyl,CC(C)(C)c1cc(O)ccn1,CC(C)(C)c1[c]c(O)ccn1 + [H],112.3
phenyl,Oc1ccnc(-c2ccccc2)c1,Oc1[c]c(-c2ccccc2)ncc1 + [H],112.3
isopropyl,CC(C)c1cc(O)ccn1,CC(C)c1[c]c(O)ccn1 + [H],113.4
vinyl,C=Cc1cc(O)ccn1,C=Cc1[c]c(O)ccn1 + [H],113.5
acetoxy,CC(=O)Oc1cc(O)ccn1,CC(=O)Oc1[c]c(O)ccn1 + [H],113.6
H,Oc1ccncc1,Oc1[c]cncc1 + [H],113.8
aminomethyl,NCc1cc(O)ccn1,NCc1[c]c(O)ccn1 + [H],113.9
amino,Nc1cc(O)ccn1,Nc1[c]c(O)ccn1 + [H],113.9
hydroxymethyl,OCc1cc(O)ccn1,OCc1[c]c(O)ccn1 + [H],114.0
mercapto,Oc1ccnc(S)c1,Oc1[c]c(S)ncc1 + [H],114.2
methylthio,CSc1cc(O)ccn1,CSc1[c]c(O)ccn1 + [H],114.3
bromo,Oc1ccnc(Br)c1,Oc1[c]c(Br)ncc1 + [H],114.9
trifluoromethyl,Oc1ccnc(C(F)(F)F)c1,Oc1[c]c(C(F)(F)F)ncc1 + [H],115.1
chloro,Oc1ccnc(Cl)c1,Oc1[c]c(Cl)ncc1 + [H],115.1
cyano,N#Cc1cc(O)ccn1,N#Cc1[c]c(O)ccn1 + [H],115.2
methoxy,COc1cc(O)ccn1,COc1[c]c(O)ccn1 + [H],115.5
hydroxy,Oc1ccnc(O)c1,Oc1[c]c(O)ncc1 + [H],115.6
fluoro,Oc1ccnc(F)c1,Oc1[c]c(F)ncc1 + [H],115.8
methylsulfonyl,CS(=O)(=O)c1cc(O)ccn1,CS(=O)(=O)c1[c]c(O)ccn1 + [H],116.5

### Hydrolysis of the C(=O)-O bond with O

substituent,molecule,product,reaction enthalpy (kcal/mol)
bromo,CC(=O)CNC(=O)OCBr,CC(=O)CNC(=O)O + OCBr,-0.8
methoxy,COCOC(=O)NCC(C)=O,CC(=O)CNC(=O)O + COCO,-0.2
methylsulfonyl,CC(=O)CNC(=O)OCS(C)(=O)=O,CC(=O)CNC(=O)O + CS(=O)(=O)CO,0.1
acetyl,CC(=O)CNC(=O)OCC(C)=O,CC(=O)CNC(=O)O + CC(=O)CO,0.3
formyl,CC(=O)CNC(=O)OCC=O,CC(=O)CNC(=O)O + O=CCO,0.4
methylthio,CSCOC(=O)NCC(C)=O,CC(=O)CNC(=O)O + CSCO,0.6
carboxy,CC(=O)CNC(=O)OCC(=O)O,CC(=O)CNC(=O)O + O=C(O)CO,0.9
cyano,CC(=O)CNC(=O)OCC#N,CC(=O)CNC(=O)O + N#CCO,2.2
ethynyl,C#CCOC(=O)NCC(C)=O,C#CCO + CC(=O)CNC(=O)O,2.4
acetamido,CC(=O)CNC(=O)OCNC(C)=O,CC(=O)CNC(=O)O + CC(=O)NCO,2.6
mercapto,CC(=O)CNC(=O)OCS,CC(=O)CNC(=O)O + OCS,3.0
vinyl,C=CCOC(=O)NCC(C)=O,C=CCO + CC(=O)CNC(=O)O,3.2
benzyl,CC(=O)CNC(=O)OCCc1ccccc1,CC(=O)CNC(=O)O + OCCc1ccccc1,3.3
hydroxy,CC(=O)CNC(=O)OCO,CC(=O)CNC(=O)O + OCO,3.7
phenyl,CC(=O)CNC(=O)OCc1ccccc1,CC(=O)CNC(=O)O + OCc1ccccc1,3.8
hydroxymethyl,CC(=O)CNC(=O)OCCO,CC(=O)CNC(=O)O + OCCO,4.1
ethyl,CCCOC(=O)NCC(C)=O,CC(=O)CNC(=O)O + CCCO,4.1
tert-butyl,CC(=O)CNC(=O)OCC(C)(C)C,CC(=O)CNC(=O)O + CC(C)(C)CO,4.1
H,COC(=O)NCC(C)=O,CC(=O)CNC(=O)O + CO,4.1
isopropyl,CC(=O)CNC(=O)OCC(C)C,CC(=O)CNC(=O)O + CC(C)CO,4.3